**Bonds broken and formed, calculated (gas phase, 298.15 K, bond dissociation enthalpies in kJ/mol, ±2 kJ/mol)**

COCC(=S)OCc1ccccc1 + N → COCN + S=COCc1ccccc1
Broken: C-C in COCC(=S)OCc1ccccc1 350.0, N-H in N 448.6
Formed: C-N in COCN 367.7, C-H in S=COCc1ccccc1 400.1
ΔH = 798.6 - 767.8 = 30.8 kJ/mol

COCCC(=S)OCC1CC1 + OO → COCO + OCC(=S)OCC1CC1
Broken: C-C in COCCC(=S)OCC1CC1 316.9, O-O in OO 209.5
Formed: C-O in COCO 408.7, C-O in OCC(=S)OCC1CC1 356.6
ΔH = 526.4 - 765.3 = -238.9 kJ/mol

COCCOC(=S)CCCl + CCl → C + COCC(Cl)OC(=S)CCCl
Broken: H-C in COCCOC(=S)CCCl 414.4, C-Cl in CCl 349.7
Formed: H-C in C 438.0, C-Cl in COCC(Cl)OC(=S)CCCl 345.6
ΔH = 764.1 - 783.6 = -19.5 kJ/mol